Calculated deprotonation enthalpies (isolated molecules, 298.15 K, from a machine-learned potential, ±0.5 kcal/mol)

**C#CC1CCN(O)C1**

ion formed: atom, deprotonation enthalpy (kcal/mol)
C#CC1CCN([O-])C1: O, 370.9
[C-]#CC1CCN(O)C1: C, 378.1

**C#CC1CCN(S)C1**

C#CC1CCN([S-])C1: S, 350.0
[C-]#CC1CCN(S)C1: C, 375.0